Computed conformers (gas phase, atoms numbered as in the SMILES, hydrogens last, machine-learned potential, ±0.1 kcal/mol):

COC(=O)[C@](N)(C#N)Cc1ccc([N+](=O)[O-])cc1:

conformer	shape	ΔE (kcal/mol)
1	C1-O2-C3-O4 2°; O2-C3-C5-N6 -164°; C3-C5-N6-H22 -41°; C3-C5-C9-C10 -176°; C5-C9-C10-C11 -88°	0.00
2	C1-O2-C3-O4 -2°; O2-C3-C5-N6 141°; C3-C5-N6-H22 -73°; C3-C5-C9-C10 53°; C5-C9-C10-C11 84°	0.18
3	C1-O2-C3-O4 -1°; O2-C3-C5-N6 51°; C3-C5-N6-H22 -58°; C3-C5-C9-C10 -178°; C5-C9-C10-C11 -87°	0.21
4	C1-O2-C3-O4 -1°; O2-C3-C5-N6 -174°; C3-C5-N6-H22 -28°; C3-C5-C9-C10 -50°; C5-C9-C10-C11 103°	0.43
5	C1-O2-C3-O4 -1°; O2-C3-C5-N6 131°; C3-C5-N6-H22 170°; C3-C5-C9-C10 57°; C5-C9-C10-C11 -93°	1.03

O=N[C@H](CC(F)F)c1ccc(C(F)(F)F)cc1:

conformer	shape	ΔE (kcal/mol)
1	O1-N2-C3-C4 -116°; N2-C3-C4-C5 -178°; C3-C4-C5-F6 -60°; N2-C3-C8-C9 -124°; C10-C11-C12-F13 29°	0.00
2	O1-N2-C3-C4 8°; N2-C3-C4-C5 71°; C3-C4-C5-F6 59°; N2-C3-C8-C9 -119°; C10-C11-C12-F13 -152°	0.42
3	O1-N2-C3-C4 10°; N2-C3-C4-C5 167°; C3-C4-C5-F6 -53°; N2-C3-C8-C9 61°; C10-C11-C12-F13 -88°	1.03
4	O1-N2-C3-C4 21°; N2-C3-C4-C5 85°; C3-C4-C5-F6 64°; N2-C3-C8-C9 -114°; C10-C11-C12-F13 147°	1.08
5	O1-N2-C3-C4 11°; N2-C3-C4-C5 167°; C3-C4-C5-F6 -174°; N2-C3-C8-C9 -113°; C10-C11-C12-F13 -32°	1.80

N#C/C=C/C=C/c1ccc(C(F)(F)F)cc1:

conformer	shape	ΔE (kcal/mol)
1	C3-C4-C5-C6 180°; C5-C6-C7-C8 -3°; C9-C10-C11-F12 -101°	0.00
2	C3-C4-C5-C6 -29°; C5-C6-C7-C8 165°; C9-C10-C11-F12 -162°	3.32